Dissociation curves, computed (gas phase, molecules kept rigid in the shapes that they have in contact, zero with the same shapes far apart, ±0.4 kJ/mol)

**O=C1OC[C@@H]1Cl and CNC(C)=O, C···O**

distance (Å),interaction energy (kJ/mol)
2.53,-23
2.73,-40
2.93,-44
3.13,-42
3.33,-37
3.63,-30
3.93,-23
4.43,-15
4.93,-11
5.93,-5
6.93,-3
8.93,-1

**N#CCCBr and CC(=O)O, N···H**

distance (Å),interaction energy (kJ/mol)
1.59,-18
1.79,-36
1.99,-40
2.19,-38
2.39,-34
2.69,-26
2.99,-20
3.49,-13
3.99,-8
4.99,-4
5.99,-2
7.99,-1

**C=CC/C=N/N and CSC, H···S**

distance (Å),interaction energy (kJ/mol)
2.15,-11
2.35,-22
2.55,-24
2.75,-23
2.95,-20
3.25,-15
3.55,-11
4.05,-7
4.55,-4
5.55,-2
6.55,-1
8.55,0

**O=C[O-] and CNC, O···H**

distance (Å),interaction energy (kJ/mol)
1.55,-35
1.75,-54
1.95,-59
2.15,-56
2.35,-51
2.65,-43
2.95,-35
3.45,-25
3.95,-18
4.95,-11
5.95,-7
7.95,-4

**COC and [H][H], O···H**

distance (Å),interaction energy (kJ/mol)
2.14,-1
2.34,-4
2.54,-4
2.74,-4
2.94,-3
3.24,-3
3.54,-2
4.04,-1
4.54,-1
5.54,0
6.54,0
8.54,0

**CC(O)(O)Br and O, Br···H**

distance (Å),interaction energy (kJ/mol)
2.16,-31
2.36,-51
2.56,-55
2.76,-52
2.96,-46
3.26,-36
3.56,-26
4.06,-15
4.56,-9
5.56,-3
6.56,-2
8.56,-1